Electron affinities of radicals (computed, isolated molecules, 298.15 K, machine-learned potential, ±0.6 kcal/mol):

| radical | anion | electron affinity (kcal/mol) |
| --- | --- | --- |
| CC=CC[Si](C)(CCC[NH])c1cccc(Br)c1 | CC=CC[Si](C)(CCC[NH-])c1cccc(Br)c1 | 28.8 |
| CCC#CC1CNCC(CO)[C]1C#N | CCC#CC1CNCC(CO)[C-]1C#N | 41.2 |
| CCC#CC1C[N]CC(CO)C1C#N | CCC#CC1C[N-]CC(CO)C1C#N | 46.3 |
| CCC(=N[O])c1cnnc2c1CCCCN2 | CCC(=N[O-])c1cnnc2c1CCCCN2 | 52.4 |
| CCC(=NO)c1cnnc2c1CCCC[N]2 | CCC(=NO)c1cnnc2c1CCCC[N-]2 | 52.4 |
| CCC#CC1CNCC(C[O])C1C#N | CCC#CC1CNCC(C[O-])C1C#N | 61.0 |
| C[CH]C(=O)c1cncnc1C(=O)c1nn[nH]n1 | C[CH-]C(=O)c1cncnc1C(=O)c1nn[nH]n1 | 63.8 |
| C[CH]C(=O)c1ccccc1C(=O)Nc1ccccc1 | C[CH-]C(=O)c1ccccc1C(=O)Nc1ccccc1 | 64.6 |
| CCC(=O)N(CCO)c1c(F)[nH]c(Cl)c1O[CH]C(=O)n1nccn1 | CCC(=O)N(CCO)c1c(F)[nH]c(Cl)c1O[CH-]C(=O)n1nccn1 | 64.9 |
| CCC(=O)N(CCO)C1=C(F)[N]C(Cl)=C1OCC(=O)n1nccn1 | CCC(=O)N(CCO)c1c(F)[n-]c(Cl)c1OCC(=O)n1nccn1 | 67.6 |
| CCC(=O)N(CC[O])c1c(F)[nH]c(Cl)c1OCC(=O)n1nccn1 | CCC(=O)N(CC[O-])c1c(F)[nH]c(Cl)c1OCC(=O)n1nccn1 | 68.2 |
| CCC(=O)c1ccccc1C(=O)[N]c1ccccc1 | CCC(=O)c1ccccc1C(=O)[N-]c1ccccc1 | 73.1 |
| CCC(=Cc1ccccc1[N]C(=O)c1ncno1)CC | CCC(=Cc1ccccc1[N-]C(=O)c1ncno1)CC | 76.3 |
| CCC(=O)N(C1=NC(C(F)(F)F)=N[N]1)C(Cl)(C(=O)OC)C(F)(F)F | CCC(=O)N(c1nc(C(F)(F)F)n[n-]1)C(Cl)(C(=O)OC)C(F)(F)F | 103.2 |
| CCC(=O)c1cncnc1C(=O)C1=N[N]N=N1 | CCC(=O)c1cncnc1C(=O)c1nn[n-]n1 | 113.4 |